Calculated bond dissociation enthalpies (isolated molecules, 298.15 K, machine-learned potential, ±0.02 eV)

C=Cc1nc(C(C)(C)C)cs1

bond	radicals formed	bond dissociation enthalpy (eV)
C-C	C=Cc1nc([C](C)C)cs1 + methyl radical ([CH3])	3.321
C-H	[CH2]C(C)(C)c1csc(C=C)n1 + hydrogen atom ([H])	4.456
C-C	C=Cc1n[c]cs1 + tert-butyl radical (C[C](C)C)	4.516
C-H	C=[C]c1nc(C(C)(C)C)cs1 + hydrogen atom ([H])	4.531
C-H	[CH]=Cc1nc(C(C)(C)C)cs1 + hydrogen atom ([H])	4.838
C-C	vinyl radical ([CH]=C) + CC(C)(C)c1cs[c]n1	5.054
C-H	C=Cc1nc(C(C)(C)C)[c]s1 + hydrogen atom ([H])	5.106

COc1cnccc1C#N

bond	radicals formed	bond dissociation enthalpy (eV)
C-O	methyl radical ([CH3]) + N#Cc1ccncc1[O]	2.917
C-H	[CH2]Oc1cnccc1C#N + hydrogen atom ([H])	4.290
C-O	methoxy radical (C[O]) + N#Cc1[c]cncc1	4.477
C-H	COc1[c]nccc1C#N + hydrogen atom ([H])	4.594
C-H	COc1cn[c]cc1C#N + hydrogen atom ([H])	4.724
C-H	COc1cnc[c]c1C#N + hydrogen atom ([H])	4.969
C-C	COc1[c]ccnc1 + [C]#N	5.675